## Conformers of COCCO[C@H]1CCC[C@@H]([Si](C)(C)C)[C@@]1(C(=O)OCO)C(F)F, calculated (gas phase, atoms numbered as in the SMILES, hydrogens last, from a machine-learned potential, ±0.1 kcal/mol)

conformer	shape	energy above the lowest (kcal/mol)
1	C1-O2-C3-C4 -179°; O2-C3-C4-O5 -178°; C3-C4-O5-C6 87°; C4-O5-C6-C7 85°; C9-C10-Si11-C12 171°; O5 on C6 equatorial; Si11 on C10 equatorial; C16 on C15 equatorial; C21 on C15 axial; hydrogen bond O20-H···O17 2.19 Å	0.00
2	C1-O2-C3-C4 96°; O2-C3-C4-O5 -70°; C3-C4-O5-C6 174°; C4-O5-C6-C7 75°; C9-C10-Si11-C12 169°; O5 on C6 equatorial; Si11 on C10 equatorial; C16 on C15 equatorial; C21 on C15 axial; hydrogen bond O20-H···O17 2.23 Å	0.12
3	C1-O2-C3-C4 58°; O2-C3-C4-O5 50°; C3-C4-O5-C6 80°; C4-O5-C6-C7 90°; C9-C10-Si11-C12 -74°; O5 on C6 equatorial; Si11 on C10 equatorial; C16 on C15 equatorial; C21 on C15 axial	2.31
4	C1-O2-C3-C4 178°; O2-C3-C4-O5 -180°; C3-C4-O5-C6 88°; C4-O5-C6-C7 86°; C9-C10-Si11-C12 -73°; O5 on C6 equatorial; Si11 on C10 equatorial; C16 on C15 equatorial; C21 on C15 axial	3.84
5	C1-O2-C3-C4 -81°; O2-C3-C4-O5 -179°; C3-C4-O5-C6 172°; C4-O5-C6-C7 77°; C9-C10-Si11-C12 43°; O5 on C6 equatorial; Si11 on C10 equatorial; C16 on C15 equatorial; C21 on C15 axial	4.73